Geometry of C#CC/C(C)=C/B(O)O, C6H9BO2, calculated (isolated molecules, Å, at the energy minimum):

Rotational constants (GHz): 3.588, 0.737, 0.671

18
C6H9BO2
C -1.4106 3.3272 -0.0131
C -0.6382 2.5165 0.4322
C 0.2897 1.5139 0.9584
C 0.3119 0.2480 0.1267
C 0.7497 0.4442 -1.2912
C -0.0292 -0.9268 0.6839
B -0.0651 -2.3439 0.0411
O -0.5005 -3.4282 0.7596
O 0.3304 -2.5837 -1.2414
H -2.0923 4.0435 -0.3988
H 0.0213 1.2799 1.9881
H 1.2938 1.9466 0.9733
H 0.1010 1.1746 -1.7768
H 0.7392 -0.4800 -1.8556
H 1.7595 0.8608 -1.3081
H -0.3270 -0.8721 1.7302
H -0.7702 -3.2068 1.6502
H 0.2369 -3.5140 -1.4588